Geometry and vibrations (computed, isolated molecules, Å, at the energy minimum)

CC(=O)N[C@@H]1CCC[C@H]2CNC[C@@H]3CC[C@]231, C13H22N2O:

Vibrational wavenumbers, cm⁻¹: 44, 50, 57, 74, 116, 177, 198, 224, 255, 285, 303, 328, 360, 391, 406, 425, 430, 471, 473, 509, 535, 574, 619, 632, 669, 676, 730, 815, 842, 850, 868, 885, 903, 932, 940, 949, 955, 962, 985, 999, 1012, 1030, 1052, 1057, 1063, 1081, 1102, 1115, 1145, 1155, 1164, 1172, 1187, 1204, 1214, 1228, 1244, 1269, 1271, 1273, 1287, 1292, 1314, 1325, 1340, 1345, 1358, 1372, 1378, 1388, 1394, 1402, 1409, 1427, 1478, 1480, 1485, 1488, 1496, 1502, 1504, 1510, 1513, 1519, 1551, 1740, 2939, 2952, 2992, 3010, 3030, 3037, 3054, 3059, 3070, 3071, 3073, 3076, 3080, 3084, 3089, 3103, 3127, 3134, 3140, 3152, 3539, 3658
Zero-point energy: 9.342 eV
Entropy at 298.15 K (vibrations below 60 cm^-1 counted as 60): 502.8 J/(mol K)
Rotational constants (GHz): 0.887, 0.421, 0.347

38
CC(=O)N[C@@H]1CCC[C@H]2CNC[C@@H]3CC[C@]231 C13H22N2O
C 0.8768 2.6019 3.3757
C 0.1158 2.3558 2.0945
O -0.3250 3.2753 1.4243
N -0.0465 1.0501 1.7575
C -0.8229 0.6234 0.6021
C -1.8936 -0.3700 1.0399
C -1.2648 -1.6584 1.5491
C -0.4017 -2.2694 0.4571
C 0.6555 -1.3170 -0.1202
C 1.2785 -1.9946 -1.3405
N 0.2794 -2.0693 -2.4008
C 0.0334 -0.7417 -2.9434
C -0.5988 0.1785 -1.8980
C 0.0027 1.5975 -2.0165
C 1.0569 1.1811 -0.9654
C 0.0894 0.0570 -0.5016
H 1.6041 3.3898 3.2011
H 1.3832 1.7141 3.7494
H 0.1766 2.9544 4.1310
H 0.3361 0.3551 2.3713
H -1.2943 1.5341 0.2365
H -2.5277 -0.6020 0.1809
H -2.5253 0.0965 1.7968
H -0.6708 -1.4653 2.4487
H -2.0400 -2.3638 1.8504
H 0.1042 -3.1657 0.8245
H -1.0460 -2.5855 -0.3651
H 1.4438 -1.1621 0.6276
H 2.1771 -1.4498 -1.6648
H 1.5837 -3.0070 -1.0727
H 0.6035 -2.6829 -3.1353
H -0.6300 -0.8228 -3.8048
H 0.9698 -0.2830 -3.2962
H -1.6848 0.0785 -1.9056
H 0.3602 1.8874 -3.0033
H -0.6530 2.3758 -1.6344
H 1.9577 0.7820 -1.4291
H 1.3368 1.9220 -0.2207

CC(=O)N/C=C/C=C/C=C\C(=O)O, C9H11NO3:

Vibrational wavenumbers, cm⁻¹: 22, 31, 46, 48, 68, 115, 120, 176, 218, 234, 256, 326, 338, 394, 432, 495, 514, 523, 584, 606, 618, 648, 725, 746, 831, 850, 897, 898, 961, 962, 996, 1006, 1035, 1058, 1118, 1159, 1194, 1200, 1236, 1249, 1282, 1312, 1322, 1328, 1342, 1407, 1462, 1478, 1496, 1528, 1634, 1663, 1701, 1770, 1783, 3057, 3135, 3139, 3148, 3153, 3161, 3211, 3213, 3216, 3643, 3778
Zero-point energy: 5.164 eV
Entropy at 298.15 K (vibrations below 60 cm^-1 counted as 60): 502.7 J/(mol K)
Rotational constants (GHz): 3.590, 0.184, 0.175

24
CC(=O)N/C=C/C=C/C=C\C(=O)O C9H11NO3
C -4.0913 -3.0272 -1.8736
C -2.7220 -2.9921 -1.2472
O -2.1186 -3.9941 -0.9265
N -2.2079 -1.7318 -1.0393
C -0.9769 -1.5211 -0.4396
C -0.4478 -0.3046 -0.2238
C 0.8352 -0.1300 0.4041
C 1.3998 1.0746 0.6418
C 2.6896 1.1785 1.2750
C 3.3743 2.3024 1.5740
C 2.9040 3.6651 1.2961
O 1.8615 3.9959 0.7813
O 3.8165 4.5787 1.7025
H -4.3616 -2.0915 -2.3582
H -4.1200 -3.8368 -2.5966
H -4.8215 -3.2442 -1.0956
H -2.7470 -0.9364 -1.3319
H -0.4745 -2.4355 -0.1586
H -0.9881 0.5869 -0.5235
H 1.3660 -1.0307 0.6987
H 0.8925 1.9857 0.3595
H 3.1604 0.2373 1.5393
H 4.3401 2.2305 2.0506
H 3.4375 5.4406 1.4913

CC(=O)N/C=C/C=C\C=C/C(=O)O, C9H11NO3:

Vibrational wavenumbers, cm⁻¹: 23, 28, 42, 54, 59, 96, 141, 155, 168, 251, 298, 324, 339, 384, 462, 502, 523, 528, 604, 611, 621, 666, 723, 773, 825, 840, 860, 881, 954, 970, 1001, 1005, 1026, 1048, 1058, 1149, 1178, 1213, 1238, 1247, 1277, 1307, 1321, 1340, 1402, 1408, 1472, 1482, 1497, 1531, 1624, 1662, 1696, 1772, 1787, 3056, 3133, 3154, 3161, 3163, 3174, 3211, 3216, 3229, 3642, 3777
Zero-point energy: 5.168 eV
Entropy at 298.15 K (vibrations below 60 cm^-1 counted as 60): 504.3 J/(mol K)
Rotational constants (GHz): 3.894, 0.188, 0.179

24
CC(=O)N/C=C/C=C\C=C/C(=O)O C9H11NO3
C 0.8807 -2.4380 -4.5902
C 1.1973 -2.4674 -3.1179
O 1.8817 -3.3274 -2.6059
N 0.6266 -1.4530 -2.3808
C 0.7801 -1.3554 -1.0077
C 0.2357 -0.3815 -0.2578
C 0.4363 -0.3416 1.1700
C -0.0512 0.5714 2.0441
C -0.8818 1.6867 1.6598
C -1.3999 2.6377 2.4651
C -1.2042 2.7123 3.9200
O -0.5673 1.9617 4.6199
O -1.8564 3.7827 4.4324
H 0.5617 -1.4563 -4.9339
H 0.0844 -3.1540 -4.7881
H 1.7616 -2.7516 -5.1415
H 0.0743 -0.7633 -2.8587
H 1.3869 -2.1445 -0.5876
H -0.3627 0.3836 -0.7375
H 1.0489 -1.1398 1.5742
H 0.1869 0.4708 3.0913
H -1.1249 1.7813 0.6085
H -2.0105 3.4204 2.0405
H -1.6839 3.7654 5.3818

CC(=O)Nc1ncc(C)cn1, C7H9N3O:

Vibrational wavenumbers, cm⁻¹: 18, 46, 61, 149, 152, 198, 294, 327, 365, 376, 412, 525, 554, 566, 613, 666, 709, 800, 812, 844, 942, 968, 1001, 1012, 1037, 1061, 1066, 1074, 1211, 1266, 1276, 1328, 1362, 1413, 1417, 1425, 1457, 1467, 1482, 1496, 1507, 1535, 1616, 1656, 1762, 3043, 3071, 3111, 3130, 3149, 3159, 3161, 3178, 3603
Zero-point energy: 4.335 eV
Entropy at 298.15 K (vibrations below 60 cm^-1 counted as 60): 426.7 J/(mol K)
Rotational constants (GHz): 3.501, 0.591, 0.509

20
CC(=O)Nc1ncc(C)cn1 C7H9N3O
C -2.3541 -2.0947 -0.8032
C -1.9973 -1.2532 -1.9918
O -2.5385 -1.3832 -3.0704
N -1.0134 -0.2799 -1.8752
C -0.2125 0.1303 -0.8258
N 0.6177 1.1307 -1.1501
C 1.4174 1.5583 -0.1807
C 1.4221 1.0230 1.1050
C 2.3531 1.5013 2.1779
C 0.5041 0.0034 1.3088
N -0.3170 -0.4559 0.3627
H -3.1257 -2.7873 -1.1215
H -1.4832 -2.6279 -0.4316
H -2.7083 -1.4715 0.0141
H -0.8538 0.2285 -2.7314
H 2.0852 2.3721 -0.4403
H 2.5926 2.5547 2.0457
H 3.2895 0.9437 2.1643
H 1.9071 1.3771 3.1631
H 0.4148 -0.4697 2.2803

NS(=O)(=O)C[C@@]1(Cl)C[C@@H]2SCO[C@@H]2N1C(F)F, C7H11ClF2N2O3S2:

Vibrational wavenumbers, cm⁻¹: 50, 61, 66, 74, 102, 136, 144, 154, 199, 205, 227, 249, 291, 319, 335, 340, 364, 381, 461, 480, 488, 494, 523, 547, 564, 596, 634, 670, 728, 740, 776, 806, 834, 845, 864, 910, 920, 966, 982, 1016, 1055, 1085, 1094, 1106, 1126, 1134, 1150, 1192, 1214, 1222, 1234, 1248, 1266, 1276, 1310, 1324, 1332, 1341, 1367, 1384, 1402, 1414, 1421, 1456, 1489, 1518, 1596, 3042, 3077, 3089, 3108, 3134, 3136, 3150, 3157, 3168, 3529, 3644
Zero-point energy: 5.550 eV
Entropy at 298.15 K (vibrations below 60 cm^-1 counted as 60): 540.5 J/(mol K)
Rotational constants (GHz): 0.506, 0.296, 0.259

28
NS(=O)(=O)C[C@@]1(Cl)C[C@@H]2SCO[C@@H]2N1C(F)F C7H11ClF2N2O3S2
N 1.1370 2.0533 2.0297
S 1.4509 0.4929 2.3609
O 0.2110 -0.0991 2.7496
O 2.5902 0.4810 3.2151
C 1.9844 -0.3038 0.8469
C 0.8779 -0.6193 -0.1560
Cl 1.7710 -1.2467 -1.6297
C -0.1217 -1.7017 0.3050
C -1.4971 -1.0258 0.3119
S -2.8488 -1.9986 -0.3958
C -2.7718 -1.0191 -1.9549
O -1.5410 -0.3477 -1.9565
C -1.3182 0.1458 -0.6423
N 0.0554 0.5360 -0.4740
C 0.5329 1.4896 -1.4241
F -0.3054 2.5483 -1.4019
F 1.7510 1.9292 -1.0342
H 0.3955 2.1650 1.3519
H 1.9662 2.5827 1.8021
H 2.4502 -1.2334 1.1713
H 2.7514 0.3309 0.4115
H -0.1095 -2.5213 -0.4056
H 0.1426 -2.0755 1.2892
H -1.7635 -0.6791 1.3056
H -2.8080 -1.6756 -2.8177
H -3.6052 -0.3149 -1.9709
H -1.9866 0.9841 -0.4420
H 0.6090 1.1229 -2.4450